Heats of reaction, computed (gas phase, 298.15 K, ±0.6 kcal/mol)

| reaction | type | heat of reaction (kcal/mol) | ΔG (kcal/mol) |
| --- | --- | --- | --- |
| O=C(CS)OCCl + water (O) = O=C(O)CS + OCCl | hydrolysis of the C(=O)-O bond | 0.7 | -0.9 |
| O=C(CS)OCF + chlorine (ClCl) = O=C(OCF)C(S)Cl + hydrogen chloride (Cl) | chlorination of a saturated carbon | -24.5 | -23.6 |
| O=C(CS)OCS + water (O) = O=C(O)CS + OCS | hydrolysis of the C(=O)-O bond | 3.5 | 1.5 |
| O=C(CS)OC[N+](=O)[O-] + methane (C) = CCS + O=COC[N+](=O)[O-] | exchange of groups with methane | 7.8 | 5.9 |
| O=C(C[N+](=O)[O-])OCF + chlorine (ClCl) = O=C(C[N+](=O)[O-])OC(F)Cl + hydrogen chloride (Cl) | chlorination of a saturated carbon | -27.5 | -26.9 |
| O=C(O)CC(=O)OCS + chlorine (ClCl) = O=C(O)C(Cl)C(=O)OCS + hydrogen chloride (Cl) | chlorination of a saturated carbon | -20.8 | -20.6 |
| O=C(O)COC(=O)CF + methane (C) = CCF + O=COCC(=O)O | exchange of groups with methane | 3.9 | 2.1 |
| O=CCC(=O)OCF + hydrogen ([H][H]) = O=C(CCO)OCF | hydrogenation of the C=O bond | -21.4 | -11.9 |